Computed geometry of C[C@@H]1CCC[C@@]1(Br)[P@](C)CCCO, C10H20BrOP (isolated molecules, Å, at the energy minimum)

Rotational constants (GHz): 0.818, 0.349, 0.317

33
C10H20BrOP
C -0.8581 -0.0341 3.2675
H -0.7610 1.8960 -0.8922
H 0.6503 -1.9090 -3.4843
Br 2.5408 0.1268 -0.2247
H -1.9297 -0.1847 3.1196
H -0.6575 -0.1907 -2.3069
H 1.9818 -1.7166 -2.3410
C 0.3255 1.7765 -0.8753
H 2.1111 0.6175 -3.2011
C 0.4287 -0.2332 -2.1587
H 0.7132 2.3671 -0.0493
H 0.5782 0.9013 -4.0107
C -2.0188 -0.4780 0.0622
C -0.1992 0.4819 1.9855
H -0.7522 0.7388 4.0332
P -0.2662 -0.6994 0.5688
H 0.8246 -1.2691 3.8137
H 0.4387 -2.3715 -1.7932
H -0.5931 -1.4681 4.8412
H -2.6369 -0.8853 0.8625
H -2.2962 0.5643 -0.0985
C 1.0604 0.8553 -3.0352
C -0.2692 -1.3279 3.8113
H 0.8590 0.6776 2.1752
H 0.2825 2.8925 -2.7467
H 1.8948 2.6387 -2.1033
O -0.7091 -2.4832 3.1152
H -2.2278 -1.0538 -0.8378
C 0.9017 -1.6423 -2.4579
H -0.6590 1.4278 1.6886
C 0.6255 0.2872 -0.7282
H -0.3043 -2.4744 2.2405
C 0.9217 2.1719 -2.2398